## Computed geometry (gas phase, Å, at the energy minimum)

32
C11H19OP
C -0.866 1.522 -1.094
H 0.652 -2.617 0.329
C -2.453 0.337 2.338
C 1.632 -0.663 0.297
H -0.217 -0.871 -1.573
H -1.199 -1.276 4.384
H 1.137 3.169 -1.435
H -1.063 -2.172 1.924
H -1.635 0.774 -0.950
H -2.827 1.120 2.998
H 0.461 -0.656 4.502
C 0.347 1.180 -1.531
H 0.410 -1.189 -5.184
C 0.982 -0.481 -3.285
O 1.801 -0.719 -1.112
H -0.808 -1.450 -3.820
H -2.943 -0.604 2.594
H 1.763 2.201 -2.776
H 2.603 -0.943 0.705
C 1.453 2.170 -1.730
C 0.153 -1.072 -4.142
H -2.709 0.605 1.314
C 0.659 -0.268 -1.838
H -0.898 0.391 4.914
C -0.380 -1.367 1.660
P -0.626 0.224 2.511
H 1.946 -0.114 -3.614
C -0.565 -0.399 4.242
H -1.121 2.551 -0.879
H 1.396 0.351 0.629
C 0.585 -1.626 0.769
H 2.329 1.890 -1.145

Structure: C=C[C@@H](OC/C=C\P(C)C)C(=C)C

28
C9H15O3P
H 1.228 1.077 -3.409
C -0.007 -2.464 1.630
O -1.627 -0.390 -3.811
P 0.769 -0.800 1.724
C 1.050 -0.725 3.539
H 1.399 0.270 3.812
H 0.215 2.931 0.190
C 1.783 -0.556 -2.206
H 0.746 -3.221 1.845
H -0.828 -2.569 2.342
H -1.578 -0.129 2.293
H 2.759 -0.678 -2.653
O -2.339 1.590 -3.081
H 1.000 1.357 -0.026
C 0.044 1.883 -0.049
C -1.510 0.541 -3.067
H 1.822 -1.444 3.813
O -0.484 1.882 -1.379
C 0.947 0.392 -2.618
C -0.404 0.607 -2.012
H -2.025 2.197 -2.393
H -0.619 -0.187 -1.290
H -1.905 1.786 0.935
H 1.512 -1.236 -1.409
C -0.945 1.282 0.900
C -0.756 0.195 1.657
H -0.386 -2.639 0.624
H 0.141 -0.950 4.098

Structure: C=C[C@@H](OC/C=C\P(C)C)C(=O)O

34
C11H21OP
O 1.668 0.339 -0.786
H -2.275 -2.001 1.552
H 0.406 -0.028 1.362
H 3.180 -0.911 -0.350
C -1.931 -1.521 2.467
H 2.001 -1.589 -1.463
C -0.126 2.374 0.006
H -0.764 -1.649 -2.840
H 0.109 -1.396 -4.450
H 0.769 2.470 -1.936
H -2.567 -1.856 3.287
H -0.326 -0.196 -0.991
C -0.010 1.888 -1.433
C 0.607 -0.053 -2.900
C 0.150 -0.861 4.192
H 1.205 -0.911 4.458
H -0.103 0.169 3.933
C 2.111 -0.982 -0.559
H -1.264 1.804 -3.216
H -2.115 1.479 -1.708
H -1.642 3.128 -2.110
H -0.903 1.815 0.534
P -0.189 -2.015 2.801
H -0.406 3.427 0.027
C 0.428 0.426 -1.491
C 1.430 -1.675 0.586
H 1.329 0.498 -3.493
C -0.047 -1.088 -3.426
C 0.611 -1.091 1.464
H 0.812 2.253 0.542
H -0.435 -1.160 5.061
C -1.331 2.085 -2.167
H -2.031 -0.439 2.362
H 1.649 -2.735 0.683

Structure: C=C[C@@H](OC/C=C/P(C)C)C(C)C